Acidities, calculated (isolated molecules, 298.15 K, machine-learned potential, ±1.9 kJ/mol):

**COCC(O)CO**

| ion formed | atom | deprotonation enthalpy (kJ/mol) |
| --- | --- | --- |
| COCC(O)C[O-] | O | 1517.1 |
| COCC([O-])CO | O | 1517.6 |

**CSc1ccncc1N**

| ion formed | atom | deprotonation enthalpy (kJ/mol) |
| --- | --- | --- |
| CSc1ccncc1[NH-] | N | 1492.0 |